# Electron affinities of radicals, calculated (gas phase, 298.15 K, ±0.5 kcal/mol)

| radical | anion | electron affinity (kcal/mol) |
| --- | --- | --- |
| [NH]C(=O)C1CCCCC1CO | [NH-]C(=O)C1CCCCC1CO | 76.5 |
| NC(=O)[C]1CCCCC1CO | NC(=O)[C-]1CCCCC1CO | 41.9 |